Geometry, computed (isolated molecules, Å, at the energy minimum)

10
C2H5ClOSi
O 1.702 1.712 0.264
H 0.292 -0.967 1.242
Cl -0.275 1.655 1.954
H 1.446 -0.823 -0.113
H -1.001 -1.930 -1.266
Si -0.881 -0.516 -0.872
H -0.577 0.315 -2.048
C 0.558 -0.397 0.354
H -2.125 -0.060 -0.234
C 0.860 1.012 0.718

Structure: O=C(Cl)C[SiH3]

17
C8H6ClFO
O 2.761 -2.094 0.339
C -2.034 0.648 -0.026
H 0.851 -1.290 -2.030
H -3.089 0.583 -0.247
C 1.278 -0.873 -1.121
H -1.426 -0.814 -1.467
F -2.487 2.266 1.610
H 1.723 0.945 0.835
C -1.590 1.515 0.954
C -0.251 1.640 1.281
C 1.729 -2.007 -0.234
H 2.167 -0.295 -1.367
Cl 0.483 -3.276 -0.066
C 0.259 -0.020 -0.404
H 0.051 2.332 2.052
C 0.672 0.863 0.592
C -1.096 -0.123 -0.702

Structure: O=C(Cl)Cc1ccc(F)cc1

14
C4H7FO2
O 1.034 -1.798 1.063
H 0.550 1.554 -0.933
H -2.492 -0.129 -1.291
F 0.449 -0.745 2.901
H 1.523 0.087 -0.847
C 0.672 -0.790 1.568
H -0.587 0.859 1.233
H -0.540 -1.284 -0.937
C -0.542 -0.242 -1.263
O -1.774 0.390 -0.927
H 1.108 1.245 1.405
C 0.414 0.542 0.942
C 0.564 0.526 -0.571
H -0.380 -0.218 -2.343

Structure: O=C(F)CCCO

7
C2H2F2O
C -0.027 -0.857 -0.063
C 0.034 0.638 0.080
F -0.543 -1.147 -1.277
F 0.554 0.973 1.294
H -0.972 1.043 -0.017
H 0.659 1.044 -0.714
O 0.295 -1.694 0.696

Structure: O=C(F)CF

15
C5H6O4
O 0.975 -1.304 1.077
O 2.635 0.904 -0.989
C -0.063 0.552 -0.051
H -2.522 0.947 -1.266
O -1.960 -0.958 -0.506
H 2.962 -1.516 0.725
H 0.136 1.526 0.408
C 2.449 -0.026 -0.257
H -1.493 -0.240 1.423
H -0.031 0.715 -1.128
C 1.067 -0.356 0.331
H -3.560 0.301 0.106
C -1.392 0.010 0.374
O 3.395 -0.871 0.141
C -2.598 0.317 -0.389

Structure: O=C(O)C(=O)C[C@H]1CO1

17
C5H8O4
C 1.514 0.166 -1.175
H 0.522 0.295 1.938
H 1.202 -1.679 1.152
O 2.066 -0.690 -2.030
O -0.529 -0.411 -2.202
H 1.330 -1.065 -2.543
H -2.004 -0.515 0.452
H -0.652 -0.902 2.525
C -1.321 0.244 0.834
H -1.599 1.531 -0.875
C -0.016 0.226 -1.308
H -1.889 0.901 1.492
C -0.772 1.076 -0.332
H -0.112 1.854 0.048
C -0.231 -0.435 1.632
O 0.352 -1.425 0.788
O 2.138 0.829 -0.394

Structure: O=C(O)C(=O)CCCO